Bond lengths and angles of C=COC(=O)CC(F)(F)F, computed (isolated molecules, atoms numbered as in the SMILES, hydrogens last)

| bond | length (Å) |
| --- | --- |
| C1=C2 | 1.324 |
| C2-O3 | 1.386 |
| O3-C4 | 1.355 |
| C4=O5 | 1.196 |
| C4-C6 | 1.507 |
| C6-C7 | 1.506 |
| C7-F8 | 1.332 |
| C7-F9 | 1.341 |
| C7-F10 | 1.331 |

| angle | value (degrees) |
| --- | --- |
| C1-C2-O3 | 119.3 |
| C2-O3-C4 | 116.9 |
| O3-C4-O5 | 125.0 |
| O3-C4-C6 | 108.5 |
| O5-C4-C6 | 126.5 |
| C4-C6-C7 | 113.6 |
| C6-C7-F8 | 112.2 |
| C6-C7-F9 | 109.4 |
| C6-C7-F10 | 112.3 |
| F8-C7-F9 | 107.3 |
| F8-C7-F10 | 108.2 |
| F9-C7-F10 | 107.3 |